# Conformers (computed, isolated molecules, atoms numbered as in the SMILES, hydrogens last, ±0.4 kJ/mol)

## N=C(CC(N)=O)OCCl

{"conformer": "1", "shape": "N1-C2-C3-C4 -20°; C2-C3-C4-N5 -138°; C3-C4-N5-H13 -180°; N1-C2-O7-C8 4°; C2-O7-C8-Cl9 84°; hydrogen bond N1-H···O6 2.07 Å", "delta_e_kj_per_mol": 0.0}
{"conformer": "2", "shape": "N1-C2-C3-C4 -5°; C2-C3-C4-N5 7°; C3-C4-N5-H13 -5°; N1-C2-O7-C8 -7°; C2-O7-C8-Cl9 77°; hydrogen bond N5-H···N1 1.97 Å", "delta_e_kj_per_mol": 3.1}
{"conformer": "3", "shape": "N1-C2-C3-C4 24°; C2-C3-C4-N5 136°; C3-C4-N5-H13 179°; N1-C2-O7-C8 1°; C2-O7-C8-Cl9 180°; hydrogen bond N1-H···O6 2.09 Å", "delta_e_kj_per_mol": 4.6}

16
N=C(CC(N)=O)OCCl conformer 1, 0.0 kJ/mol
N 1.5545 -0.0990 -0.6060
C 0.6266 0.1681 0.1984
C -0.6541 -0.5759 0.4840
C -1.0646 -1.5290 -0.6190
N -2.3865 -1.5275 -0.9134
O -0.2743 -2.2672 -1.1779
O 0.6781 1.2610 1.0204
C 1.7837 2.0987 0.8541
Cl 1.5201 3.2623 -0.4719
H 1.3366 -0.9622 -1.0982
H -1.4341 0.1511 0.7021
H -0.5055 -1.1672 1.3901
H -2.7117 -2.1450 -1.6349
H -3.0224 -0.8760 -0.4982
H 2.6743 1.5342 0.6051
H 1.8792 2.6737 1.7654

16
N=C(CC(N)=O)OCCl conformer 2, 3.1 kJ/mol
N -0.4143 -0.4918 -1.0847
C 0.1532 0.2214 -0.2098
C 0.1370 -0.0345 1.2676
C -0.6883 -1.1620 1.8768
N -1.2975 -2.0214 1.0404
O -0.7388 -1.2446 3.0908
O 0.8939 1.3558 -0.4301
C 1.1844 1.7005 -1.7448
Cl -0.2124 2.4288 -2.5902
H -0.3360 -0.1308 -2.0291
H -0.1800 0.8833 1.7622
H 1.1664 -0.1930 1.5920
H -1.2629 -1.8607 0.0451
H -1.8596 -2.7454 1.4480
H 1.9576 2.4558 -1.7054
H 1.4974 0.8383 -2.3289

16
N=C(CC(N)=O)OCCl conformer 3, 4.6 kJ/mol
N -0.0207 0.8581 -1.4458
C -0.4162 0.1764 -0.4615
C 0.3127 -0.8703 0.3455
C 1.8191 -0.7250 0.3037
N 2.4425 -0.8652 1.4976
O 2.4291 -0.5274 -0.7308
O -1.6807 0.2943 0.0179
C -2.4808 1.2083 -0.7041
Cl -4.0669 1.2172 0.0654
H 0.9446 0.6152 -1.6567
H -0.0721 -0.8545 1.3632
H 0.0681 -1.8468 -0.0771
H 3.4434 -0.7937 1.5218
H 1.9348 -0.9859 2.3515
H -2.0636 2.2081 -0.6554
H -2.5934 0.8913 -1.7353

## N=C(CC(N)=O)OCc1ccc(F)cc1

{"conformer": "1", "shape": "N1-C2-C3-C4 107°; C2-C3-C4-N5 49°; C3-C4-N5-H19 -6°; N1-C2-O7-C8 -1°; C2-O7-C8-C9 -177°", "delta_e_kj_per_mol": 0.0}
{"conformer": "2", "shape": "N1-C2-C3-C4 108°; C2-C3-C4-N5 53°; C3-C4-N5-H19 -179°; N1-C2-O7-C8 -3°; C2-O7-C8-C9 -168°", "delta_e_kj_per_mol": 0.1}
{"conformer": "3", "shape": "N1-C2-C3-C4 -27°; C2-C3-C4-N5 -130°; C3-C4-N5-H19 179°; N1-C2-O7-C8 2°; C2-O7-C8-C9 85°; hydrogen bond N1-H···O6 2.10 Å", "delta_e_kj_per_mol": 1.7}
{"conformer": "4", "shape": "N1-C2-C3-C4 26°; C2-C3-C4-N5 134°; C3-C4-N5-H19 -179°; N1-C2-O7-C8 -1°; C2-O7-C8-C9 -86°; hydrogen bond N1-H···O6 2.09 Å", "delta_e_kj_per_mol": 1.7}
{"conformer": "5", "shape": "N1-C2-C3-C4 2°; C2-C3-C4-N5 177°; C3-C4-N5-H19 -2°; N1-C2-O7-C8 0°; C2-O7-C8-C9 -180°; hydrogen bond N1-H···O6 2.01 Å", "delta_e_kj_per_mol": 5.4}

## N=C(CC1CC1)OCC(N)=O

{"conformer": "1", "shape": "N1-C2-C3-C4 -11°; C2-C3-C4-C5 151°; N1-C2-O7-C8 -9°; C2-O7-C8-C9 90°; O7-C8-C9-N10 -62°; hydrogen bond N10-H···N1 2.07 Å", "delta_e_kj_per_mol": 0.0}
{"conformer": "2", "shape": "N1-C2-C3-C4 8°; C2-C3-C4-C5 -150°; N1-C2-O7-C8 1°; C2-O7-C8-C9 -179°; O7-C8-C9-N10 5°", "delta_e_kj_per_mol": 0.4}
{"conformer": "3", "shape": "N1-C2-C3-C4 -99°; C2-C3-C4-C5 -83°; N1-C2-O7-C8 3°; C2-O7-C8-C9 82°; O7-C8-C9-N10 12°", "delta_e_kj_per_mol": 4.3}
{"conformer": "4", "shape": "N1-C2-C3-C4 -122°; C2-C3-C4-C5 -89°; N1-C2-O7-C8 2°; C2-O7-C8-C9 168°; O7-C8-C9-N10 -11°", "delta_e_kj_per_mol": 4.8}

## N=C(CC1CC1)OCN

{"conformer": "1", "shape": "N1-C2-C3-C4 11°; C2-C3-C4-C5 -81°; N1-C2-O7-C8 3°; C2-O7-C8-N9 -72°; O7-C8-N9-H20 -58°", "delta_e_kj_per_mol": 0.0}
{"conformer": "2", "shape": "N1-C2-C3-C4 -8°; C2-C3-C4-C5 151°; N1-C2-O7-C8 -1°; C2-O7-C8-N9 -180°; O7-C8-N9-H20 60°", "delta_e_kj_per_mol": 7.0}
{"conformer": "3", "shape": "N1-C2-C3-C4 -112°; C2-C3-C4-C5 78°; N1-C2-O7-C8 1°; C2-O7-C8-N9 180°; O7-C8-N9-H20 -60°", "delta_e_kj_per_mol": 21.7}
{"conformer": "4", "shape": "N1-C2-C3-C4 116°; C2-C3-C4-C5 -79°; N1-C2-O7-C8 4°; C2-O7-C8-N9 77°; O7-C8-N9-H20 59°", "delta_e_kj_per_mol": 21.8}

## N=C(CC1CCC1)OCC(=O)O

{"conformer": "1", "shape": "N1-C2-C3-C4 -2°; C2-C3-C4-C5 176°; N1-C2-O8-C9 -12°; C2-O8-C9-C10 84°; O8-C9-C10-O11 119°; hydrogen bond O12-H···N1 1.78 Å", "delta_e_kj_per_mol": 0.0}
{"conformer": "2", "shape": "N1-C2-C3-C4 111°; C2-C3-C4-C5 -172°; N1-C2-O8-C9 -12°; C2-O8-C9-C10 84°; O8-C9-C10-O11 118°; hydrogen bond O12-H···N1 1.78 Å", "delta_e_kj_per_mol": 0.9}
{"conformer": "3", "shape": "N1-C2-C3-C4 -106°; C2-C3-C4-C5 169°; N1-C2-O8-C9 8°; C2-O8-C9-C10 72°; O8-C9-C10-O11 10°", "delta_e_kj_per_mol": 2.4}
{"conformer": "4", "shape": "N1-C2-C3-C4 -91°; C2-C3-C4-C5 54°; N1-C2-O8-C9 -9°; C2-O8-C9-C10 83°; O8-C9-C10-O11 119°; hydrogen bond O12-H···N1 1.78 Å", "delta_e_kj_per_mol": 3.1}
{"conformer": "5", "shape": "N1-C2-C3-C4 -103°; C2-C3-C4-C5 68°; N1-C2-O8-C9 2°; C2-O8-C9-C10 71°; O8-C9-C10-O11 -166°", "delta_e_kj_per_mol": 3.2}

## N=C(CC1CCC1)OCC(F)(F)F

{"conformer": "1", "shape": "N1-C2-C3-C4 -111°; C2-C3-C4-C5 170°; N1-C2-O8-C9 1°; C2-O8-C9-C10 177°; O8-C9-C10-F11 -60°", "delta_e_kj_per_mol": 0.0}
{"conformer": "2", "shape": "N1-C2-C3-C4 107°; C2-C3-C4-C5 176°; N1-C2-O8-C9 -2°; C2-O8-C9-C10 -175°; O8-C9-C10-F11 -60°", "delta_e_kj_per_mol": 0.8}
{"conformer": "3", "shape": "N1-C2-C3-C4 112°; C2-C3-C4-C5 -171°; N1-C2-O8-C9 -6°; C2-O8-C9-C10 -102°; O8-C9-C10-F11 180°", "delta_e_kj_per_mol": 2.5}
{"conformer": "4", "shape": "N1-C2-C3-C4 92°; C2-C3-C4-C5 -53°; N1-C2-O8-C9 -1°; C2-O8-C9-C10 -177°; O8-C9-C10-F11 180°", "delta_e_kj_per_mol": 2.9}